**Conformers, computed (isolated molecules, atoms numbered as in the SMILES, hydrogens last, ±0.1 kcal/mol)**

OB(O)OB(O)[C@@]1(F)c2onnc2N(/C=C(/Cl)B(O)O)[C@@H]1C(F)F

conformer: shape | ΔE (kcal/mol)
1: H25-O1-B2-O3 -180°; O1-B2-O3-H26 0°; O1-B2-O4-B5 -178°; B2-O4-B5-O6 -2°; O4-B5-O6-H27 0°; hydrogen bond O6-H···O3 1.98 Å | 0.00
2: H25-O1-B2-O3 0°; O1-B2-O3-H26 -180°; O1-B2-O4-B5 1°; B2-O4-B5-O6 -1°; O4-B5-O6-H27 0°; hydrogen bond O6-H···O1 1.98 Å | 0.43
3: H25-O1-B2-O3 -3°; O1-B2-O3-H26 178°; O1-B2-O4-B5 -28°; B2-O4-B5-O6 148°; O4-B5-O6-H27 -2°; hydrogen bond O19-H···O1 2.22 Å | 6.07
4: H25-O1-B2-O3 -6°; O1-B2-O3-H26 1°; O1-B2-O4-B5 -53°; B2-O4-B5-O6 164°; O4-B5-O6-H27 -5° | 6.99
5: H25-O1-B2-O3 170°; O1-B2-O3-H26 176°; O1-B2-O4-B5 -4°; B2-O4-B5-O6 34°; O4-B5-O6-H27 -180°; hydrogen bond O1-H···O6 2.15 Å | 9.77

OB(O)OB(O)[C@@]1(F)c2onnc2N(/C=C(\Cl)B(O)O)[C@@H]1C(F)F

1: H25-O1-B2-O3 0°; O1-B2-O3-H26 -179°; O1-B2-O4-B5 179°; B2-O4-B5-O6 0°; O4-B5-O6-H27 -178°; hydrogen bond O3-H···O6 2.03 Å | 0.00
2: H25-O1-B2-O3 0°; O1-B2-O3-H26 -180°; O1-B2-O4-B5 180°; B2-O4-B5-O6 -2°; O4-B5-O6-H27 -179°; hydrogen bond O3-H···O6 2.04 Å | 6.64
3: H25-O1-B2-O3 180°; O1-B2-O3-H26 1°; O1-B2-O4-B5 -163°; B2-O4-B5-O6 4°; O4-B5-O6-H27 179° | 9.68
4: H25-O1-B2-O3 180°; O1-B2-O3-H26 -1°; O1-B2-O4-B5 29°; B2-O4-B5-O6 -175°; O4-B5-O6-H27 0° | 10.78
5: H25-O1-B2-O3 -1°; O1-B2-O3-H26 -2°; O1-B2-O4-B5 147°; B2-O4-B5-O6 -21°; O4-B5-O6-H27 -177° | 12.16

OB(O)OB(O)[C@@]1(F)c2onnc2N(/C=C(\Cl)B(O)O)[C@H]1C(F)F

1: H25-O1-B2-O3 0°; O1-B2-O3-H26 180°; O1-B2-O4-B5 0°; B2-O4-B5-O6 -2°; O4-B5-O6-H27 2°; hydrogen bond O6-H···O1 1.97 Å | 0.00
2: H25-O1-B2-O3 -2°; O1-B2-O3-H26 177°; O1-B2-O4-B5 -72°; B2-O4-B5-O6 -8°; O4-B5-O6-H27 -180° | 2.85
3: H25-O1-B2-O3 180°; O1-B2-O3-H26 -1°; O1-B2-O4-B5 176°; B2-O4-B5-O6 5°; O4-B5-O6-H27 -1°; hydrogen bond O6-H···O3 1.99 Å | 7.20
4: H25-O1-B2-O3 0°; O1-B2-O3-H26 178°; O1-B2-O4-B5 -2°; B2-O4-B5-O6 1°; O4-B5-O6-H27 2°; hydrogen bond O6-H···O1 1.98 Å | 8.44
5: H25-O1-B2-O3 -9°; O1-B2-O3-H26 6°; O1-B2-O4-B5 -115°; B2-O4-B5-O6 -164°; O4-B5-O6-H27 -176° | 9.07